## Reaction energies, calculated (gas phase, 298.15 K, machine-learned potential, ±0.02 eV)

reaction: reaction enthalpy (eV) | ΔG (eV) | log10 K
O=C(O)C=CC=C[SiH3] + O ⇌ O=CC=CC=C[SiH3] + OO: 3.767 | 3.711 | -62.7
OC(O)C=CC=C[SiH3] ⇌ O=CC=CC=C[SiH3] + O: 0.138 | -0.347 | 5.9
O=CC=CC1CC=CCC1[SiH3] ⇌ O=CC=CC=C[SiH3] + C=CC=C: 1.449 | 0.803 | -13.6
C=CC=C[SiH3] + CC=O ⇌ O=CC=CC=C[SiH3] + C: -0.299 | -0.211 | 3.6
N#CC(O)C=CC=C[SiH3] ⇌ O=CC=CC=C[SiH3] + C#N: 0.398 | -0.070 | 1.2
O=CCCC=C[SiH3] ⇌ O=CC=CC=C[SiH3] + [H][H]: 0.951 | 0.593 | -10.0
O=CC=CCC[SiH3] ⇌ O=CC=CC=C[SiH3] + [H][H]: 1.058 | 0.684 | -11.6
O=CC(Br)C(Br)C=C[SiH3] ⇌ O=CC=CC=C[SiH3] + BrBr: 0.809 | 0.322 | -5.4
CSC1CCN(S)CC1Cl + Cl ⇌ CSC1CCN(S)CC1 + ClCl: 1.275 | 1.242 | -21.0
CS(=O)C1CCN(S)CC1 + O ⇌ CSC1CCN(S)CC1 + OO: 2.220 | 2.142 | -36.2
CSC1CCN(S)C(Cl)C1 + Cl ⇌ CSC1CCN(S)CC1 + ClCl: 1.224 | 1.201 | -20.3